Bonds broken and formed, calculated (isolated molecules, 298.15 K, bond dissociation enthalpies in kJ/mol, machine-learned potential, ±2 kJ/mol)

C=CC(CN)N=C=O + bromine, BrBr -> C=CC(Br)N=C=O + NCBr
Broken: C-C in C=CC(CN)N=C=O 270.1, Br-Br in bromine, BrBr 192.5
Formed: C-Br in C=CC(Br)N=C=O 209.4, C-Br in NCBr 285.1
ΔH = 462.6 - 494.5 = -31.9 kJ/mol